**Reaction enthalpies from bond strengths (computed, gas phase, 298.15 K, bond dissociation enthalpies in kJ/mol, ±2 kJ/mol)**

CCOC(=O)C(N)C(N)=O + [H][H] (hydrogen) → N (ammonia) + CCOC(=O)C(N)C=O
Broken: N-C in CCOC(=O)C(N)C(N)=O 423.7, H-H in [H][H] (hydrogen) 435.4
Formed: N-H in N (ammonia) 448.6, C-H in CCOC(=O)C(N)C=O 378.7
ΔH = 859.1 - 827.3 = 31.8 kJ/mol

O=C(NC(C(=O)O)[N+](=O)[O-])c1ccccc1 + CCl (chloromethane) → C[N+](=O)[O-] (nitromethane) + O=C(NC(Cl)C(=O)O)c1ccccc1
Broken: N-C in O=C(NC(C(=O)O)[N+](=O)[O-])c1ccccc1 166.7, C-Cl in CCl (chloromethane) 349.7
Formed: N-C in C[N+](=O)[O-] (nitromethane) 253.2, C-Cl in O=C(NC(Cl)C(=O)O)c1ccccc1 270.7
ΔH = 516.4 - 523.9 = -7.5 kJ/mol